## Conformers (calculated, gas phase, atoms numbered as in the SMILES, hydrogens last, from a machine-learned potential, ±0.1 kcal/mol)

### CC(C)c1csc(C(C)(C)C)n1

conformer: shape, energy above the lowest (kcal/mol)
1: C1-C2-C4-C5 118°; S6-C7-C8-C9 -8°, 0.00
2: C1-C2-C4-C5 -115°; S6-C7-C8-C9 -121°, 0.07
3: C1-C2-C4-C5 -117°; S6-C7-C8-C9 17°, 0.13

### NN[C@H]1CNCOC[C@@H]1B(O)O

1: H13-N1-N2-C3 98°; N1-N2-C3-C4 -179°; C8-C9-B10-O11 -177°; C9-B10-O11-H25 -3°; C9-B10-O12-H26 179°, 0.00
2: H13-N1-N2-C3 -168°; N1-N2-C3-C4 -58°; C8-C9-B10-O11 -18°; C9-B10-O11-H25 179°; C9-B10-O12-H26 15°, 1.91
3: H13-N1-N2-C3 -95°; N1-N2-C3-C4 -72°; C8-C9-B10-O11 63°; C9-B10-O11-H25 1°; C9-B10-O12-H26 179°, 4.14
4: H13-N1-N2-C3 -93°; N1-N2-C3-C4 -73°; C8-C9-B10-O11 161°; C9-B10-O11-H25 -180°; C9-B10-O12-H26 -180°, 6.63
5: H13-N1-N2-C3 86°; N1-N2-C3-C4 -66°; C8-C9-B10-O11 -95°; C9-B10-O11-H25 0°; C9-B10-O12-H26 3°, 8.25

### C=C[C@H](N)C(=O)NCNC(C)=O

1: C1-C2-C3-N4 -10°; C2-C3-N4-H17 -41°; C2-C3-C5-O6 -46°; C3-C5-N7-C8 173°; C5-N7-C8-N9 -69°, 0.00
2: C1-C2-C3-N4 -10°; C2-C3-N4-H17 76°; C2-C3-C5-O6 -36°; C3-C5-N7-C8 -177°; C5-N7-C8-N9 69°, 0.07
3: C1-C2-C3-N4 -10°; C2-C3-N4-H17 77°; C2-C3-C5-O6 -44°; C3-C5-N7-C8 173°; C5-N7-C8-N9 -67°, 0.10
4: C1-C2-C3-N4 -111°; C2-C3-N4-H17 -50°; C2-C3-C5-O6 -37°; C3-C5-N7-C8 173°; C5-N7-C8-N9 -66°, 1.38
5: C1-C2-C3-N4 -134°; C2-C3-N4-H17 170°; C2-C3-C5-O6 93°; C3-C5-N7-C8 165°; C5-N7-C8-N9 -70°, 2.05